# Isomers, calculated (isolated molecules, 298.15 K)

## C9H12O (±1.9 kJ/mol)

isomer: relative enthalpy (kJ/mol)
- C=C/C=C/C=C/CC(C)=O: 0
- C=C/C=C/[C@H](C=O)CC=C: 53
- C#CCC(=O)/C=C/CCC: 86
- O=C/C(=C/C1CC1)C1CC1: 95
- CC#CC/C(O)=C/C1CC1: 143
- CC#C[C@H]1CC[C@@H]1[C@H]1CO1: 199

## C3H7FOS2 (±0.7 kJ/mol)

- C[S@](=O)C[C@@H](F)S: 0
- C[S@](=O)C[C@H](F)S: 0